Reaction energies (computed, isolated molecules, 298.15 K, ±1.8 to 5 kJ/mol)

| reaction | ΔH (kJ/mol) | Gibbs energy of reaction (kJ/mol) |
| --- | --- | --- |
| CC(C)(Cc1ccccc1)C(=O)O + CO (methanol) → COC(=O)C(C)(C)Cc1ccccc1 + O (water) | -22.7 | -16.8 |
| CC(C)(Cc1ccccc1)C(=O)O + CN (methylamine) → CNC(=O)C(C)(C)Cc1ccccc1 + O (water) | -32.8 | -29.3 |
| C=CC=CC=N + [H][H] (hydrogen) → C=CCCC=N | -87.5 | -53.3 |
| C=CC=CC=N + Br (hydrogen bromide) → CC(Br)C=CC=N | -60.6 | -17.3 |
| CN(C)COC(=O)C(N)S + ClCl (chlorine) → CN(CCl)COC(=O)C(N)S + Cl (hydrogen chloride) | -127.7 | -125.2 |
| CN(C)COC(=O)C(N)S + O (water) → CN(C)CO + NC(S)C(=O)O | 21.5 | 15.4 |
| CC(=O)NC1CC(C2CC2)C(=O)O1 + ClCl (chlorine) → CC(=O)NC1OC(=O)C(C2CC2)C1Cl + Cl (hydrogen chloride) | -123.3 | -119.9 |
| CC(=O)NC1CC(C2CC2)C(=O)O1 + C (methane) → CC (ethane) + O=CNC1CC(C2CC2)C(=O)O1 | 42.0 | 42.3 |
| N#CCC=CC(=O)CC=O + O (water) → N#CCC=CC(O)(O)CC=O | -29.3 | 20.9 |
| N#CCC=CC(=O)CC=O + ClCl (chlorine) → N#CCC=CC(=O)C(Cl)C=O + Cl (hydrogen chloride) | -104.3 | -102.4 |
| COC=CC(C=O)c1ccc(F)cc1 + C (methane) → C=COC (methyl vinyl ether) + CC(C=O)c1ccc(F)cc1 | 10.0 | 2.0 |
| COC=CC(C=O)c1ccc(F)cc1 + Br (hydrogen bromide) → COCC(Br)C(C=O)c1ccc(F)cc1 | -61.0 | -13.2 |
| O=C1CCC(O)CC1C(F)(F)F + C#N (hydrogen cyanide) → N#CC1(O)CCC(O)CC1C(F)(F)F | -47.9 | 0.7 |
| O=C1CCC(O)CC1C(F)(F)F → O=C1CCC(=O)C(C(F)(F)F)C1 + [H][H] (hydrogen) | 75.7 | 37.2 |
| NS(=O)(=O)Cc1ccncc1 + ClCl (chlorine) → NS(=O)(=O)C(Cl)c1ccncc1 + Cl (hydrogen chloride) | -98.6 | -94.7 |
| NS(=O)(=O)Cc1ccncc1 + O[N+](=O)[O-] (nitric acid) → NS(=O)(=O)Cc1ccncc1[N+](=O)[O-] + O (water) | -109.7 | -101.8 |
| OCCc1cc(CCl)on1 + ClCl (chlorine) → OCC(Cl)c1cc(CCl)on1 + Cl (hydrogen chloride) | -113.8 | -111.8 |
| OCCc1cc(CCl)on1 → C=Cc1cc(CCl)on1 + O (water) | 36.9 | -11.4 |
| CC(C)(C)N1CCc2c(C(F)F)nc3nc(NN)nnc3c21 + C (methane) → CC (ethane) + CC(C)N1CCc2c(C(F)F)nc3nc(NN)nnc3c21 | -2.8 | -10.8 |
| CC(C)(C)N1CCc2c(C(F)F)nc3nc(NN)nnc3c21 + ClCl (chlorine) → CC(C)(C)N1CCc2c(C(F)(F)Cl)nc3nc(NN)nnc3c21 + Cl (hydrogen chloride) | -113.9 | -109.1 |
| COC1CCN(C(C)(C)C)CC1 + ClCl (chlorine) → COC1CCN(C(C)(C)C)C(Cl)C1 + Cl (hydrogen chloride) | -155.4 | -151.5 |
| CC(C)(C)COC(=O)C(O)C#N + O (water) → CC(C)(C)CO + N#CC(O)C(=O)O | 28.7 | 21.1 |
| CC(C)(C)COC(=O)C(O)C#N + C (methane) → CC(C)(C)COC=O + CC(O)C#N | 22.1 | 12.0 |